Distorted molecules: computed positions (Å), relaxed positions (Å), forces (kJ/mol/Å, ±0.9) and work on the way back, half of force times distance (kJ/mol); atoms in the order of the SMILES, hydrogens last

C=C(C)[C@H](O)/C=C/C(=O)C#CC

atom x y z x0 y0 z0 Fx Fy Fz work
C1 0.270 0.118 3.056 0.289 0.391 3.230 -197.9 858.4 950.8 198.0
C2 0.956 0.256 2.082 0.956 0.256 2.082 470.4 -140.3 -839.7 0.0
C3 1.839 1.324 1.514 1.839 1.324 1.514 -18.1 11.2 34.7 0.0
C4 0.850 -1.031 1.292 0.850 -1.031 1.292 54.8 -48.3 -137.2 0.0
O5 2.117 -1.647 1.131 2.117 -1.647 1.131 6.5 -12.7 -2.8 0.0
C6 0.268 -0.777 -0.062 0.268 -0.777 -0.062 1.2 -10.3 -2.7 0.0
C7 0.891 -1.028 -1.216 0.891 -1.028 -1.216 -2.1 2.6 -2.2 0.0
C8 0.285 -0.741 -2.529 0.285 -0.741 -2.529 0.5 1.6 -1.8 0.0
O9 0.883 -0.958 -3.567 0.883 -0.958 -3.567 -0.9 -0.3 0.3 0.0
C10 -1.061 -0.184 -2.549 -1.061 -0.184 -2.549 3.4 -1.6 -0.1 0.0
C11 -2.178 0.273 -2.592 -2.178 0.273 -2.592 -1.4 0.1 0.3 0.0
C12 -3.524 0.826 -2.670 -3.524 0.826 -2.670 -0.5 1.3 -1.8 0.0
H13 0.349 1.300 3.812 0.349 1.300 3.812 -34.4 -295.5 -167.0 0.0
H14 -0.339 -0.404 3.611 -0.339 -0.404 3.611 -272.4 -352.0 164.5 0.0
H15 2.839 0.935 1.325 2.839 0.935 1.325 -7.5 -6.7 4.1 0.0
H16 1.451 1.674 0.555 1.451 1.674 0.555 -4.9 -6.3 6.4 0.0
H17 1.910 2.171 2.192 1.910 2.171 2.192 -4.0 0.4 5.9 0.0
H18 0.168 -1.702 1.828 0.168 -1.702 1.828 7.9 0.1 -9.8 0.0
H19 2.477 -1.802 2.007 2.477 -1.802 2.007 -0.9 0.2 -2.9 0.0
H20 -0.727 -0.345 -0.070 -0.727 -0.345 -0.070 0.5 -0.2 -0.4 0.0
H21 1.884 -1.455 -1.242 1.884 -1.455 -1.242 0.1 -1.0 0.1 0.0
H22 -4.085 0.613 -1.763 -4.085 0.613 -1.763 -0.3 0.0 0.0 0.0
H23 -4.060 0.402 -3.518 -4.060 0.402 -3.518 0.5 0.2 1.3 0.0
H24 -3.479 1.905 -2.802 -3.479 1.905 -2.802 -0.2 -0.6 0.4 0.0

Sum of the work: 198.0 kJ/mol. Energy above the relaxed shape: 244.6 kJ/mol

C#CC[C@H]1C=CCCC1

atom x y z x0 y0 z0 Fx Fy Fz work
C1 0.634 2.964 2.520 0.603 2.981 2.536 -70.0 -71.3 -232.5 -1.4
C2 0.337 2.595 1.405 0.394 2.527 1.438 130.1 -14.3 85.0 5.6
C3 0.204 1.949 0.108 0.160 1.941 0.121 -184.2 180.3 36.8 3.6
C4 0.491 0.527 0.068 0.471 0.438 0.071 -152.6 -488.5 -11.4 23.2
C5 -0.467 -0.466 0.996 -0.444 -0.328 0.986 327.4 911.7 277.8 65.3
C6 -1.121 -1.482 0.697 -1.025 -1.483 0.652 81.8 -412.9 -533.6 16.1
C7 -0.752 -2.213 -0.732 -0.792 -2.181 -0.656 -234.9 93.7 287.6 17.1
C8 0.453 -1.561 -1.385 0.409 -1.599 -1.394 -85.3 -105.6 -47.6 4.1
C9 0.341 -0.054 -1.361 0.366 -0.077 -1.360 141.4 73.5 48.5 0.9
H10 0.778 3.342 3.450 0.786 3.389 3.498 32.2 78.6 195.3 6.7
H11 0.808 2.423 -0.658 0.780 2.460 -0.613 5.0 40.1 -1.0 0.6
H12 -0.858 2.152 -0.100 -0.881 2.101 -0.167 16.0 -27.9 -70.2 2.9
H13 1.495 0.343 0.369 1.502 0.309 0.420 87.4 -10.3 47.7 1.7
H14 -0.674 0.118 1.985 -0.638 0.107 1.959 38.9 -133.3 -137.6 3.2
H15 -1.658 -1.972 1.400 -1.701 -1.955 1.356 -189.2 -145.8 164.1 -0.8
H16 -0.753 -3.276 -0.407 -0.650 -3.248 -0.481 51.4 49.9 -93.5 6.8
H17 -1.681 -2.000 -1.294 -1.689 -2.094 -1.278 49.6 -50.2 -24.6 2.0
H18 0.460 -1.924 -2.424 0.433 -1.961 -2.421 25.1 20.0 19.9 -0.7
H19 1.347 -1.937 -0.907 1.328 -1.940 -0.911 39.7 20.1 13.7 -0.4
H20 1.114 0.379 -2.020 1.167 0.349 -1.967 -18.4 -8.5 20.5 0.2
H21 -0.594 0.291 -1.737 -0.581 0.263 -1.790 -91.7 0.4 -45.1 0.6

Sum of the work: 157.4 kJ/mol. Energy above the relaxed shape: 162.6 kJ/mol

CO[C@H]1CCC=C[C@@H]1CC(C)=O

atom x y z x0 y0 z0 Fx Fy Fz work
C1 -0.453 -2.280 1.287 -0.453 -2.280 1.287 -0.2 0.4 -1.3 0.0
O2 -0.408 -0.870 1.193 -0.408 -0.870 1.193 0.3 -0.5 -0.6 0.0
C3 -0.581 -0.395 -0.133 -0.581 -0.395 -0.133 -8.1 0.5 -0.1 0.0
C4 -2.049 -0.169 -0.450 -2.049 -0.169 -0.450 0.1 -3.6 1.1 0.0
C5 -2.223 0.299 -1.889 -2.223 0.299 -1.889 -3.0 -0.8 -0.3 0.0
C6 -1.253 1.392 -2.224 -1.253 1.392 -2.224 4.6 1.6 2.1 0.0
C7 -0.182 1.671 -1.477 -0.182 1.671 -1.477 -16.7 0.8 -0.3 0.0
C8 0.214 0.896 -0.249 0.214 0.896 -0.249 43.6 -36.4 -59.3 0.0
C9 1.743 0.570 -0.361 1.724 0.613 -0.288 -99.4 310.8 480.9 25.2
C10 2.232 -0.217 0.874 2.232 -0.217 0.874 3.0 -19.3 -102.1 0.0
C11 2.255 0.437 2.230 2.255 0.437 2.230 -10.2 16.2 -12.8 0.0
O12 2.634 -1.349 0.701 2.634 -1.349 0.701 8.1 -16.3 24.6 0.0
H13 -0.390 -2.531 2.342 -0.390 -2.531 2.342 0.0 -0.1 0.3 0.0
H14 -1.387 -2.679 0.883 -1.387 -2.679 0.883 0.9 0.2 0.6 0.0
H15 0.394 -2.726 0.760 0.394 -2.726 0.760 -0.9 0.5 0.3 0.0
H16 -0.161 -1.128 -0.837 -0.161 -1.128 -0.837 -1.6 0.6 0.6 0.0
H17 -2.616 -1.083 -0.269 -2.616 -1.083 -0.269 0.1 1.8 -0.3 0.0
H18 -2.426 0.593 0.237 -2.426 0.593 0.237 -0.6 0.4 0.6 0.0
H19 -2.085 -0.538 -2.580 -2.085 -0.538 -2.580 0.7 -0.1 0.1 0.0
H20 -3.243 0.653 -2.047 -3.243 0.653 -2.047 0.5 -0.2 -0.6 0.0
H21 -1.443 1.980 -3.113 -1.443 1.980 -3.113 0.1 0.6 -2.3 0.0
H22 0.471 2.487 -1.766 0.471 2.487 -1.766 0.7 0.5 0.3 0.0
H23 -0.011 1.494 0.641 -0.011 1.494 0.641 26.9 -4.0 1.0 0.0
H24 2.259 1.567 -0.295 2.259 1.567 -0.295 -22.9 -79.0 -40.9 0.0
H25 1.967 0.078 -1.205 1.967 0.078 -1.205 74.3 -171.4 -287.1 0.0
H26 2.832 1.363 2.192 2.832 1.363 2.192 -1.0 -2.0 -0.1 0.0
H27 2.692 -0.241 2.956 2.692 -0.241 2.956 -0.7 -1.7 -5.7 0.0
H28 1.238 0.687 2.528 1.238 0.687 2.528 1.3 0.6 1.1 0.0

Sum of the work: 25.2 kJ/mol. Energy above the relaxed shape: 23.9 kJ/mol